# Bond dissociation enthalpies (computed, isolated molecules, 298.15 K, some bonds left out, ±2 kJ/mol)

## CSC1CCC(F)SC1

bond: radicals formed; bond dissociation enthalpy (kJ/mol)
C-S: [CH3] + FC1CCC([S])CS1; 310
C-S: C[S] + FC1CC[CH]CS1; 301
C-F: CSC1CC[CH]SC1 + [F]; 451
C-H: [CH2]SC1CCC(F)SC1 + [H]; 394
C-H: CS[C]1CCC(F)SC1 + [H]; 391
C-H: CSC1[CH]CC(F)SC1 + [H]; 420
C-H: CSC1C[CH]C(F)SC1 + [H]; 415
C-H: CSC1CC[C](F)SC1 + [H]; 404
C-H: CSC1[CH]SC(F)CC1 + [H]; 396

## CC(=O)Oc1ccoc1

C-C: [CH3] + O=[C]Oc1ccoc1; 400
C-O: C[C]=O + [O]c1ccoc1; 303
C-O: CC([O])=O + [c]1ccoc1; 437
C-H: [CH2]C(=O)Oc1ccoc1 + [H]; 411
C-H: CC(=O)Oc1[c]coc1 + [H]; 507
C-H: CC(=O)Oc1c[c]oc1 + [H]; 501
C-H: CC(=O)Oc1[c]occ1 + [H]; 507

## O=C(S)CC(F)(F)F

C-S: O=[C]CC(F)(F)F + [SH]; 307
C-C: O=[C]S + [CH2]C(F)(F)F; 331
C-C: [CH2]C(=O)S + F[C](F)F; 381
C-F: O=C(S)C[C](F)F + [F]; 527
S-H: O=C([S])CC(F)(F)F + [H]; 372
C-H: O=C(S)[CH]C(F)(F)F + [H]; 413

## CSCC(O)CC(C)C

C-S: [CH3] + CC(C)CC(O)C[S]; 309
C-S: C[S] + [CH2]C(O)CC(C)C; 317
C-C: [CH2]SC + CC(C)C[CH]O; 339
C-O: CSC[CH]CC(C)C + [OH]; 404
C-C: CSC[CH]O + [CH2]C(C)C; 357
C-C: [CH2]C(O)CSC + C[CH]C; 371
C-C: C[CH]CC(O)CSC + [CH3]; 370
C-H: [CH2]SCC(O)CC(C)C + [H]; 393
C-H: CS[CH]C(O)CC(C)C + [H]; 400
C-H: CSC[C](O)CC(C)C + [H]; 389
O-H: CSCC([O])CC(C)C + [H]; 453
C-H: CSCC(O)[CH]C(C)C + [H]; 422
C-H: CSCC(O)C[C](C)C + [H]; 407
C-H: [CH2]C(C)CC(O)CSC + [H]; 431

## NNc1[nH]nnc1N

N-N: [NH2] + [NH]c1[nH]nnc1N; 177
C-N: [NH]N + Nc1[c][nH]nn1; 382
C-N: NNc1[c]nn[nH]1 + [NH2]; 463
N-H: [NH]Nc1[nH]nnc1N + [H]; 336
N-H: N[N]c1[nH]nnc1N + [H]; 299
N-H: NNC1=C(N)N=N[N]1 + [H]; 337
N-H: [NH]c1nn[nH]c1NN + [H]; 350

## CCC(=S)OCS(C)=O

C-C: [CH3] + [CH2]C(=S)OCS(C)=O; 332
C-C: [CH2]C + CS(=O)CO[C]=S; 380
C-O: CCC([O])=S + [CH2]S(C)=O; 253
C-S: [CH2]OC(=S)CC + C[S]=O; 208
C-S: CCC(=S)OC[S]=O + [CH3]; 227
C-H: [CH2]CC(=S)OCS(C)=O + [H]; 428
C-H: C[CH]C(=S)OCS(C)=O + [H]; 363
C-H: CCC(=S)O[CH]S(C)=O + [H]; 412
C-H: [CH2]S(=O)COC(=S)CC + [H]; 423

## C=NCB(O)O

C-N: C=[N] + [CH2]B(O)O; 295
C-B: [CH2]N=C + O[B]O; 389
B-O: C=NC[B]O + [OH]; 631
C-H: [CH]=NCB(O)O + [H]; 406
C-H: C=N[CH]B(O)O + [H]; 352
O-H: C=NCB([O])O + [H]; 485

## C#CCC(=O)C1CO1

C-C: [C]#C + [CH2]C(=O)C1CO1; 487
C-C: C#C[CH2] + O=[C]C1CO1; 304
C-C: C#CC[C]=O + [CH]1CO1; 373
C-H: [C]#CCC(=O)C1CO1 + [H]; 559
C-H: C#C[CH]C(=O)C1CO1 + [H]; 352
C-H: C#CCC(=O)[C]1CO1 + [H]; 410
C-H: C#CCC(=O)C1[CH]O1 + [H]; 435